Tautomers, calculated (isolated molecules, 298.15 K, ±0.6 kcal/mol)

tautomer A	tautomer B	ΔH (A to B) (kcal/mol)	ΔG (A to B) (kcal/mol)
COC(=O)N1CCC(OC(C)=O)C1	C=C(O)OC1CCN(C(=O)OC)C1	26.1	26.8